Bonds broken and formed (computed, isolated molecules, 298.15 K, bond dissociation enthalpies in kcal/mol, ±0.6 kcal/mol):

COC(=O)c1ccccc1CO + Cl → COC(=O)c1cccc(Cl)c1CO + [H][H]
Broken: C-H in COC(=O)c1ccccc1CO 113.1, Cl-H in Cl 103.0
Formed: C-Cl in COC(=O)c1cccc(Cl)c1CO 95.1, H-H in [H][H] 104.1
ΔH = 216.1 - 199.2 = 16.9 kcal/mol